Electron affinities of radicals, calculated (isolated molecules, 298.15 K, machine-learned potential, ±0.5 kcal/mol):

| radical | anion | electron affinity (kcal/mol) |
| --- | --- | --- |
| COC[C](C=O)Cc1ccc(F)cc1 | COC[C-](C=O)Cc1ccc(F)cc1 | 53.3 |
| [CH2]C(=O)NCN=CCS | [CH2-]C(=O)NCN=CCS | 46.8 |
| CC(=O)[N]CN=CCS | CC(=O)[N-]CN=CCS | 69.8 |
| CC(=O)NCN=CC[S] | CC(=O)NCN=CC[S-] | 60.6 |
| CC(=CC1=NC=N[N]1)c1cccc2c(O)cc(C(F)(F)F)cc12 | CC(=Cc1ncn[n-]1)c1cccc2c(O)cc(C(F)(F)F)cc12 | 77.5 |
| CC(=Cc1ncn[nH]1)c1cccc2c([O])cc(C(F)(F)F)cc12 | CC(=Cc1ncn[nH]1)c1cccc2c([O-])cc(C(F)(F)F)cc12 | 72.4 |